Calculated reaction energies (isolated molecules, 298.15 K, ±0.6 kcal/mol)

reaction: type; heat of reaction (kcal/mol); ΔG (kcal/mol)
- BCc1occc1Cl + Cl (hydrogen chloride) -> BCc1ccco1 + ClCl (chlorine): reverse of the chlorination of the aromatic ring; 26.6; 27.2
- BCc1cc([N+](=O)[O-])co1 + O (water) -> BCc1ccco1 + O[N+](=O)[O-] (nitric acid): reverse of the nitration of the aromatic ring with nitric acid; 27.4; 27.4
- BCc1ccc([N+](=O)[O-])s1 + O (water) -> BCc1cccs1 + O[N+](=O)[O-] (nitric acid): reverse of the nitration of the aromatic ring with nitric acid; 26.0; 25.1
- BCc1cc(Cl)cs1 + Cl (hydrogen chloride) -> BCc1cccs1 + ClCl (chlorine): reverse of the chlorination of the aromatic ring; 27.4; 27.1